**Conformers (computed, gas phase, atoms numbered as in the SMILES, hydrogens last, machine-learned potential, ±0.004 eV)**

**CC(=O)C[C@@H](Br)CCS**

conformer	shape	relative energy (eV)
1	C1-C2-C4-C5 177°; C2-C4-C5-Br6 167°; C4-C5-C7-C8 175°; C5-C7-C8-S9 -57°; C7-C8-S9-H20 -54°	0.000
2	C1-C2-C4-C5 172°; C2-C4-C5-Br6 166°; C4-C5-C7-C8 174°; C5-C7-C8-S9 -179°; C7-C8-S9-H20 66°	0.014
3	C1-C2-C4-C5 172°; C2-C4-C5-Br6 166°; C4-C5-C7-C8 172°; C5-C7-C8-S9 -179°; C7-C8-S9-H20 -70°	0.024
4	C1-C2-C4-C5 158°; C2-C4-C5-Br6 155°; C4-C5-C7-C8 68°; C5-C7-C8-S9 69°; C7-C8-S9-H20 -78°	0.054
5	C1-C2-C4-C5 174°; C2-C4-C5-Br6 168°; C4-C5-C7-C8 177°; C5-C7-C8-S9 -64°; C7-C8-S9-H20 165°	0.059

**CC(=O)C[C@@H](Br)CCS(C)(=O)=O**

conformer	shape	relative energy (eV)
1	C1-C2-C4-C5 171°; C2-C4-C5-Br6 169°; C4-C5-C7-C8 -62°; C5-C7-C8-S9 105°; C7-C8-S9-C10 65°	0.000
2	C1-C2-C4-C5 169°; C2-C4-C5-Br6 165°; C4-C5-C7-C8 174°; C5-C7-C8-S9 179°; C7-C8-S9-C10 -180°	0.055
3	C1-C2-C4-C5 -78°; C2-C4-C5-Br6 154°; C4-C5-C7-C8 53°; C5-C7-C8-S9 70°; C7-C8-S9-C10 -166°	0.055
4	C1-C2-C4-C5 176°; C2-C4-C5-Br6 167°; C4-C5-C7-C8 175°; C5-C7-C8-S9 -178°; C7-C8-S9-C10 70°	0.056
5	C1-C2-C4-C5 -152°; C2-C4-C5-Br6 69°; C4-C5-C7-C8 177°; C5-C7-C8-S9 -175°; C7-C8-S9-C10 180°	0.059